Distorted molecules, calculated positions (Å) and forces (eV/Å, ±0.009). Atoms in the order of the SMILES, hydrogens last

CC(=O)N[C@H](C=O)/C=C/N:

Energy above the relaxed shape: 0.487 eV

C1: at (-3.016, 0.300, 1.026); force (0.482, 0.369, -0.581)
C2: at (-1.733, 0.496, 0.208); force (-1.305, -5.578, 2.572)
O3: at (-1.390, 1.486, -0.270); force (1.306, 5.475, -2.413)
N4: at (-0.962, -0.641, 0.091); force (-2.208, -2.562, 1.849)
C5: at (0.206, -0.665, -0.692); force (0.745, 0.148, -0.845)
C6: at (0.471, -2.076, -1.201); force (-0.719, -0.461, 1.437)
O7: at (-0.132, -3.052, -0.774); force (0.591, 0.857, -0.656)
C8: at (1.435, -0.115, 0.024); force (-1.362, -2.187, -0.230)
C9: at (1.961, 1.024, -0.334); force (1.074, 1.838, -0.087)
N10: at (3.104, 1.594, 0.228); force (-0.077, -2.421, 0.304)
H11: at (-3.089, -0.671, 1.488); force (-0.093, -0.353, -0.129)
H12: at (-3.019, 1.028, 1.819); force (-0.027, 0.411, 0.214)
H13: at (-3.856, 0.509, 0.364); force (-0.040, -0.146, 0.150)
H14: at (-1.354, -1.581, 0.436); force (1.019, 2.146, -0.899)
H15: at (0.003, -0.062, -1.587); force (0.331, 0.119, 0.036)
H16: at (1.305, -2.158, -1.894); force (0.197, -0.144, -0.340)
H17: at (1.816, -0.736, 0.827); force (0.105, 0.176, 0.072)
H18: at (1.507, 1.623, -1.121); force (0.094, -0.165, 0.104)
H19: at (3.116, 2.559, 0.198); force (0.177, 1.967, 0.158)
H20: at (3.417, 1.175, 1.110); force (-0.291, 0.511, -0.713)

CS(=O)(=O)/C=C/C=C/C1CC1:

Energy above the relaxed shape: 0.966 eV

C1: at (-4.230, 1.184, -0.739); force (-0.119, -3.689, 1.415)
S2: at (-3.307, -0.196, -1.471); force (1.848, 6.701, -0.933)
O3: at (-3.632, -0.148, -2.838); force (-0.687, -0.646, -1.924)
O4: at (-3.396, -1.311, -0.689); force (-0.623, -4.273, 2.719)
C5: at (-1.655, 0.483, -1.342); force (0.267, -2.429, 1.456)
C6: at (-0.799, -0.152, -0.494); force (0.494, 1.539, -0.989)
C7: at (0.597, 0.215, -0.302); force (0.569, 1.610, -1.710)
C8: at (1.482, -0.384, 0.503); force (-1.818, -0.486, 0.277)
C9: at (2.862, -0.048, 0.754); force (-1.216, -0.022, -1.537)
C10: at (3.407, -0.188, 2.083); force (0.849, -0.735, 3.051)
C11: at (3.805, -1.168, 1.062); force (0.166, -2.893, -1.086)
H12: at (-4.041, 2.029, -1.259); force (0.595, 2.521, -1.643)
H13: at (-5.241, 0.847, -0.852); force (-0.760, 0.135, -0.012)
H14: at (-3.986, 1.263, 0.310); force (0.110, 0.059, 0.200)
H15: at (-1.326, 1.200, -2.039); force (0.014, 0.913, -0.632)
H16: at (-1.134, -0.957, 0.079); force (-0.759, -1.171, 0.858)
H17: at (0.950, 1.054, -0.955); force (-0.277, -0.622, 0.664)
H18: at (1.033, -1.197, 1.053); force (0.301, -0.405, 0.466)
H19: at (3.206, 0.727, 0.102); force (0.463, 0.416, -0.032)
H20: at (2.857, -0.609, 2.948); force (-0.153, 0.517, -0.920)
H21: at (4.178, 0.468, 2.432); force (0.157, 0.470, -0.103)
H22: at (4.755, -1.093, 0.555); force (0.153, 0.069, 0.300)
H23: at (3.433, -2.277, 1.078); force (0.427, 2.422, 0.116)

C=C(C)CC(=N)Oc1ccccc1:

Energy above the relaxed shape: 1.830 eV

C1: at (-2.997, 2.655, 0.834); force (2.324, -1.090, 2.511)
C2: at (-2.284, 1.558, 1.277); force (-2.641, 1.031, -1.680)
C3: at (-1.878, 1.417, 2.688); force (0.349, 0.555, -0.085)
C4: at (-2.106, 0.369, 0.311); force (3.581, -0.375, 5.109)
C5: at (-0.598, 0.290, 0.011); force (-0.501, -2.254, -2.107)
N6: at (0.299, 1.161, -0.029); force (-0.651, 1.634, 0.912)
O7: at (-0.340, -1.034, -0.562); force (-1.386, 1.772, 1.533)
C8: at (0.924, -1.343, -0.911); force (3.463, 0.488, 2.688)
C9: at (1.237, -1.518, -2.218); force (-3.318, -0.031, -2.830)
C10: at (2.464, -1.869, -2.723); force (-1.122, 0.900, 5.996)
C11: at (3.445, -2.008, -1.779); force (2.995, -0.895, -1.822)
C12: at (3.303, -1.819, -0.454); force (-4.835, 1.600, 0.886)
C13: at (2.026, -1.422, 0.054); force (-0.330, -1.318, -6.021)
H14: at (-3.294, 2.714, -0.160); force (-0.648, 0.198, -1.550)
H15: at (-3.057, 3.546, 1.482); force (-0.260, -0.600, -0.445)
H16: at (-0.827, 1.188, 2.713); force (0.490, -0.159, 0.398)
H17: at (-2.083, 2.315, 3.272); force (0.133, -0.017, -0.175)
H18: at (-2.425, 0.617, 3.135); force (-0.282, -0.751, 0.398)
H19: at (-2.605, 0.528, -0.529); force (-2.142, 0.510, -3.693)
H20: at (-2.360, -0.619, 0.766); force (-0.100, 0.858, -0.304)
H21: at (-0.130, 2.075, 0.318); force (0.799, -1.429, -0.475)
H22: at (0.334, -1.441, -2.920); force (1.449, -0.002, 0.896)
H23: at (2.579, -2.042, -3.664); force (0.908, -0.939, -5.492)
H24: at (4.444, -2.289, -2.113); force (-0.140, 0.032, -0.091)
H25: at (4.023, -1.803, 0.258); force (2.542, -0.420, 1.521)
H26: at (1.888, -1.295, 1.028); force (-0.675, 0.705, 3.922)

CC#CCSSCN(C)C:

Energy above the relaxed shape: 0.397 eV

C1: at (-2.056, 1.254, 4.861); force (-0.837, -0.529, 0.233)
C2: at (-1.309, 0.498, 3.846); force (0.352, 0.151, 0.286)
C3: at (-0.605, -0.098, 3.062); force (-0.822, 0.412, 0.537)
C4: at (0.080, -0.821, 2.037); force (1.641, -1.373, -0.557)
S5: at (-0.824, -0.716, 0.444); force (-0.436, 0.519, 0.338)
S6: at (0.352, -1.763, -0.784); force (0.409, -0.570, -0.305)
C7: at (1.543, -0.531, -1.449); force (-1.145, 1.254, -1.415)
N8: at (1.121, 0.173, -2.700); force (1.114, -1.428, 0.734)
C9: at (1.055, -0.757, -3.825); force (1.259, 0.373, -0.085)
C10: at (-0.092, 0.928, -2.581); force (1.656, 2.939, -0.499)
H11: at (-2.241, 0.629, 5.778); force (0.059, 0.518, -0.988)
H12: at (-3.035, 1.564, 4.418); force (0.715, -0.210, 0.553)
H13: at (-1.525, 2.144, 5.196); force (0.047, -0.030, -0.208)
H14: at (1.114, -0.425, 1.865); force (-0.868, -0.269, 0.175)
H15: at (0.187, -1.922, 2.266); force (-0.149, 1.178, -0.077)
H16: at (2.470, -1.043, -1.661); force (0.188, -0.189, 0.070)
H17: at (1.659, 0.233, -0.692); force (0.194, 0.037, 0.286)
H18: at (0.279, -1.490, -3.731); force (-0.686, -0.465, 0.025)
H19: at (2.011, -1.285, -3.974); force (-0.238, 0.134, 0.457)
H20: at (0.948, -0.194, -4.740); force (-0.436, 0.245, -0.231)
H21: at (-0.196, 1.589, -3.497); force (-0.005, -0.852, 0.987)
H22: at (-0.941, 0.373, -2.432); force (-2.253, -1.690, 0.037)
H23: at (-0.046, 1.597, -1.705); force (0.242, -0.151, -0.354)

CC(=O)CC(=O)/N=C\F:

Energy above the relaxed shape: 1.297 eV

C1: at (1.660, 1.069, 0.397); force (-0.904, 0.305, 2.806)
C2: at (0.233, 1.091, -0.164); force (5.746, -3.042, -1.055)
O3: at (-0.555, 1.793, 0.270); force (-5.041, 3.714, 2.069)
C4: at (0.020, 0.116, -1.299); force (-2.567, 2.631, -1.979)
C5: at (-0.400, -1.186, -0.776); force (7.283, -2.698, -1.453)
O6: at (0.445, -2.115, -0.788); force (-1.600, 1.213, -0.014)
N7: at (-1.579, -1.363, -0.293); force (-5.922, 1.174, 5.384)
C8: at (-1.879, -1.113, 0.962); force (1.421, -2.018, -2.688)
F9: at (-0.916, -0.936, 1.882); force (-0.467, 0.461, -0.516)
H10: at (1.725, 1.729, 1.377); force (-0.311, -1.529, -1.955)
H11: at (1.929, 0.016, 0.608); force (0.140, 0.603, -0.102)
H12: at (2.328, 1.504, -0.290); force (0.909, 0.271, -1.028)
H13: at (0.906, 0.140, -1.953); force (-0.494, -0.677, 0.371)
H14: at (-0.905, 0.570, -1.850); force (1.677, -0.749, 0.623)
H15: at (-2.838, -1.311, 1.437); force (0.131, 0.338, -0.464)

Nc1ccc(C(=O)CC(F)(F)F)cc1:

Energy above the relaxed shape: 0.558 eV

N1: at (-1.837, -3.266, -1.428); force (-0.944, 0.877, 5.463)
C2: at (-1.305, -2.126, -0.756); force (0.259, -0.165, -0.130)
C3: at (-1.302, -1.989, 0.665); force (-0.771, -2.376, -0.764)
C4: at (-0.770, -0.882, 1.273); force (-0.991, -1.422, 0.831)
C5: at (-0.256, 0.139, 0.539); force (0.340, 1.173, -1.463)
C6: at (0.214, 1.301, 1.255); force (1.447, 1.583, 0.983)
O7: at (0.184, 1.363, 2.474); force (-0.211, -0.025, -0.226)
C8: at (0.865, 2.530, 0.523); force (-3.240, -1.208, -1.222)
C9: at (2.294, 2.362, 0.231); force (-0.157, 0.718, -0.386)
F10: at (2.995, 2.176, 1.338); force (0.434, -0.363, -0.027)
F11: at (2.510, 1.370, -0.634); force (0.425, -0.245, 0.196)
F12: at (2.733, 3.489, -0.347); force (0.506, 0.094, -0.127)
C13: at (-0.235, 0.059, -0.855); force (-0.504, -1.190, -0.420)
C14: at (-0.735, -1.074, -1.505); force (-0.252, -0.126, 1.080)
H15: at (-1.502, -3.404, -2.298); force (1.280, -0.755, -3.119)
H16: at (-1.890, -4.096, -0.799); force (0.109, 1.034, -1.253)
H17: at (-1.686, -2.878, 1.256); force (0.425, 1.363, -0.592)
H18: at (-0.816, -0.817, 2.346); force (0.194, 0.145, 0.159)
H19: at (0.694, 3.382, 1.160); force (0.150, 0.221, 0.152)
H20: at (0.273, 2.669, -0.457); force (1.209, 0.078, 1.361)
H21: at (0.164, 0.818, -1.489); force (0.271, 0.479, -0.010)
H22: at (-0.689, -1.167, -2.569); force (0.020, 0.110, -0.488)

CC(C)(C)c1ccc(Br)cc1:

Energy above the relaxed shape: 3.354 eV

C1: at (-0.628, 1.608, 1.309); force (1.256, 2.191, 4.198)
C2: at (0.309, 0.543, 1.051); force (-2.778, -7.878, -1.534)
C3: at (1.715, 0.756, 1.016); force (0.507, 10.118, 3.015)
C4: at (0.049, -0.669, 2.126); force (3.161, 1.093, -2.666)
C5: at (-0.094, -0.226, -0.361); force (0.724, 3.253, 1.898)
C6: at (-1.409, -0.601, -0.551); force (0.465, -0.070, -1.082)
C7: at (-1.693, -1.022, -1.867); force (-1.321, -1.654, 0.383)
C8: at (-0.788, -1.249, -2.934); force (0.118, 2.137, 4.558)
Br9: at (-1.267, -1.825, -4.533); force (-0.825, -1.043, -2.391)
C10: at (0.455, -0.765, -2.646); force (1.435, 1.800, -0.218)
C11: at (0.765, -0.102, -1.441); force (2.246, -1.750, 0.728)
H12: at (-0.428, 2.378, 0.630); force (-0.103, 1.564, -0.929)
H13: at (-1.667, 1.375, 1.353); force (-0.486, -0.440, -0.170)
H14: at (-0.327, 2.009, 2.438); force (-0.894, -0.598, -2.680)
H15: at (1.960, 1.734, 0.386); force (-0.402, -2.114, 0.439)
H16: at (2.457, 0.117, 0.909); force (2.617, -3.573, -0.683)
H17: at (1.988, 1.399, 2.055); force (-0.530, -1.984, -1.909)
H18: at (0.367, -0.286, 3.029); force (0.270, 0.811, 2.264)
H19: at (-0.892, -1.085, 2.170); force (-2.139, -0.612, -0.078)
H20: at (0.797, -1.446, 1.888); force (-0.528, 0.069, -0.043)
H21: at (-2.086, -0.451, 0.321); force (0.037, -0.591, -1.333)
H22: at (-2.654, -1.421, -2.067); force (-1.157, 0.041, -0.033)
H23: at (1.145, -0.597, -3.435); force (0.732, -0.465, -0.655)
H24: at (1.873, 0.191, -1.192); force (-2.404, -0.303, -1.081)

S/C=N/CCc1ccccc1:

Energy above the relaxed shape: 1.411 eV

S1: at (0.090, 3.311, 1.782); force (0.007, -0.014, 0.001)
C2: at (0.565, 2.346, 0.399); force (-0.043, 0.033, -0.001)
N3: at (1.628, 1.662, 0.362); force (0.041, -0.028, -0.017)
C4: at (1.854, 0.876, -0.839); force (-0.006, 0.005, 0.013)
C5: at (1.645, -0.612, -0.539); force (0.067, 0.000, 0.113)
C6: at (0.205, -0.925, -0.243); force (0.965, 0.211, 0.016)
C7: at (-0.296, -0.838, 1.056); force (0.051, 0.012, 0.058)
C8: at (-1.642, -1.066, 1.316); force (-0.139, 0.133, 1.045)
C9: at (-2.510, -1.382, 0.277); force (-0.444, 0.620, 4.950)
C10: at (-1.889, -1.422, -0.859); force (-7.288, -2.752, -8.947)
C11: at (-0.675, -1.245, -1.277); force (4.867, 1.037, 0.491)
H12: at (1.169, 2.987, 2.506); force (-0.008, 0.007, -0.003)
H13: at (-0.157, 2.396, -0.420); force (0.008, 0.005, 0.009)
H14: at (2.885, 1.037, -1.155); force (-0.006, -0.002, -0.004)
H15: at (1.190, 1.180, -1.657); force (0.004, 0.001, -0.003)
H16: at (2.276, -0.885, 0.307); force (0.017, 0.009, -0.009)
H17: at (1.979, -1.188, -1.404); force (-0.007, 0.002, 0.000)
H18: at (0.375, -0.581, 1.866); force (-0.015, -0.006, -0.017)
H19: at (-2.014, -0.993, 2.329); force (0.095, 0.025, 0.083)
H20: at (-3.557, -1.560, 0.477); force (0.109, -0.033, -0.392)
H21: at (-2.689, -1.726, -1.835); force (2.131, 0.816, 2.593)
H22: at (-0.298, -1.319, -2.289); force (-0.405, -0.079, 0.021)